Calculated isomers of C13H14FNO3 (gas phase, 298.15 K, ±1.2 kJ/mol)

isomer                                      relative enthalpy (kJ/mol)
CN[C@@H]1c2c(cc(C(C)=O)c(C=O)c2OC)[C@@H]1F  0
CN[C@@H]1c2c(cc(C(C)=O)c(C=O)c2OC)[C@H]1F   1